Bond dissociation enthalpy by substituent (computed, isolated molecules, 298.15 K, ±2 kJ/mol)

substituent: molecule; product; bond dissociation enthalpy (kJ/mol)
methoxy: COc1ccc(C(C)=O)cc1; COc1c[c]c(C(C)=O)cc1 + [H]; 467
hydroxymethyl: CC(=O)c1ccc(CO)cc1; CC(=O)c1[c]cc(CO)cc1 + [H]; 467
carboxymethyl: CC(=O)c1ccc(CC(=O)O)cc1; CC(=O)c1[c]cc(CC(=O)O)cc1 + [H]; 468
bromo: CC(=O)c1ccc(Br)cc1; CC(=O)c1[c]cc(Br)cc1 + [H]; 468
chloro: CC(=O)c1ccc(Cl)cc1; CC(=O)c1[c]cc(Cl)cc1 + [H]; 469
fluoro: CC(=O)c1ccc(F)cc1; CC(=O)c1[c]cc(F)cc1 + [H]; 469
carboxy: CC(=O)c1ccc(C(=O)O)cc1; CC(=O)c1[c]cc(C(=O)O)cc1 + [H]; 469
nitroamino: CC(=O)c1ccc(N[N+](=O)[O-])cc1; CC(=O)c1[c]cc(N[N+](=O)[O-])cc1 + [H]; 470
nitro: CC(=O)c1ccc([N+](=O)[O-])cc1; CC(=O)c1[c]cc([N+](=O)[O-])cc1 + [H]; 471

vinyl: C=CCNCOC; C=C[CH]NCOC + [H]; 326
phenyl: COCNCc1ccccc1; COCN[CH]c1ccccc1 + [H]; 340
ethynyl: C#CCNCOC; C#C[CH]NCOC + [H]; 340
cyano: COCNCC#N; COCN[CH]C#N + [H]; 352
nitro: COCNC[N+](=O)[O-]; COCN[CH][N+](=O)[O-] + [H]; 362
carbamoyl: COCNCC(N)=O; COCN[CH]C(N)=O + [H]; 365
methylsulfonyl: COCNCS(C)(=O)=O; COCN[CH]S(C)(=O)=O + [H]; 380
amino: COCNCN; COCN[CH]N + [H]; 384
benzyl: COCNCCc1ccccc1; COCN[CH]Cc1ccccc1 + [H]; 384
ethyl: CCCNCOC; CC[CH]NCOC + [H]; 388
hydroxymethyl: COCNCCO; COCN[CH]CO + [H]; 391
hydroxy: COCNCO; COCN[CH]O + [H]; 408